**Computed isomers (gas phase, 298.15 K)**

**C10H13NO (±0.9 kJ/mol)**

isomer,relative enthalpy (kJ/mol)
Nc1ccc([C@H]2CC[C@@H]2O)cc1,0.0
Nc1ccc([C@H]2CC[C@H]2O)cc1,2.1

**C8H7N3O (±2 kJ/mol)**

isomer,relative enthalpy (kJ/mol)
CC(=O)Nc1cccc(C#N)n1,0.0
CC(=O)Nc1ccc(C#N)nc1,26.2
COc1cc2ccnnc2cn1,163.6
ONc1cc2ccccc2nn1,256.8

**C6H8O2S (±0.8 kJ/mol)**

isomer,relative enthalpy (kJ/mol)
CS/C=C/C=C\C(=O)O,0.0
CS/C=C/C=C/C(=O)O,4.3
CS/C=C\C=C\C(=O)O,6.8
CS/C=C\C=C/C(=O)O,11.6

**C4H8BrCl (±1.2 kJ/mol)**

isomer,relative enthalpy (kJ/mol)
C[C@H](Cl)CCBr,0.0
C[C@H](Br)CCCl,1.5
CC[C@H](Cl)CBr,5.2
ClCCCCBr,12.6
CCC[C@H](Cl)Br,22.3

**C11H13N7OS2 (±1.3 kJ/mol)**

isomer,relative enthalpy (kJ/mol)
NN[C@H](N)N(C(=O)/C=C/c1csnn1)c1ccncc1S,0.0
NN[C@H](N)N(C(=O)/C=C\c1csnn1)c1ccncc1S,10.9

**C13H14F3NO (±3 kJ/mol)**

isomer,relative enthalpy (kJ/mol)
C/N=C(/CC(C)=O)Cc1ccc(C(F)(F)F)cc1,0.0
C=CCCOC(=N)Cc1ccc(C(F)(F)F)cc1,35.2
C=C(C)CC(=N)OCc1ccc(C(F)(F)F)cc1,35.5
C=C[C@H](OC/C=C/C(F)(F)F)c1ccc(N)cc1,102.5
C=C(CO/C=C\CN)c1ccc(C(F)(F)F)cc1,110.7

**C17H31NO (±3 kJ/mol)**

isomer,relative enthalpy (kJ/mol)
O[C@H]1CCCC[C@H](CC[C@@]23CCCC[C@@H]2CCC3)N1,0.0
CC(C)(CC[C@H]1CC[C@H]2CCN[C@H]21)[C@@H]1CCCCO1,35.6
O[C@H]([C@H]1CCC[C@@H]2CC[C@@H]2C1)[C@H]1CCCCCCN1,126.5
C=C[C@]1(COC2CCCCC2)CCCCC[C@H]1NC,127.0

**C9H18OS (±0.9 kJ/mol)**

isomer,relative enthalpy (kJ/mol)
C[C@H]1CSC[C@@H]1CCCCO,0.0
C[C@H]1CSC[C@H]1CCCCO,2.2